## Conformers (calculated, isolated molecules, atoms numbered as in the SMILES, hydrogens last, ±0.4 kJ/mol)

### C#C[C@H](Br)CCN

conformer: shape, ΔE (kJ/mol)
1: C2-C3-C5-C6 -171°; C3-C5-C6-N7 60°; C5-C6-N7-H14 76°, 0.0
2: C2-C3-C5-C6 180°; C3-C5-C6-N7 51°; C5-C6-N7-H14 -87°, 1.9
3: C2-C3-C5-C6 -58°; C3-C5-C6-N7 -56°; C5-C6-N7-H14 83°, 3.9
4: C2-C3-C5-C6 -60°; C3-C5-C6-N7 -61°; C5-C6-N7-H14 -52°, 5.9
5: C2-C3-C5-C6 55°; C3-C5-C6-N7 -180°; C5-C6-N7-H14 -70°, 6.1

### C#C[C@H](Br)CCl

1: C2-C3-C5-Cl6 -66°, 0.0
2: C2-C3-C5-Cl6 -172°, 3.1
3: C2-C3-C5-Cl6 58°, 6.9

### C#C[C@H](Br)CN(C)C

1: C2-C3-C5-N6 -60°; C3-C5-N6-C7 -73°, 0.0
2: C2-C3-C5-N6 -178°; C3-C5-N6-C7 -167°, 0.3
3: C2-C3-C5-N6 -66°; C3-C5-N6-C7 -140°, 1.5
4: C2-C3-C5-N6 -74°; C3-C5-N6-C7 69°, 3.1
5: C2-C3-C5-N6 -169°; C3-C5-N6-C7 53°, 6.1

### C#C[C@H](Br)COC(C)=O

1: C2-C3-C5-O6 178°; C3-C5-O6-C7 75°; C5-O6-C7-C8 -179°, 0.0
2: C2-C3-C5-O6 -174°; C3-C5-O6-C7 -175°; C5-O6-C7-C8 179°, 3.4
3: C2-C3-C5-O6 -65°; C3-C5-O6-C7 176°; C5-O6-C7-C8 -180°, 4.1
4: C2-C3-C5-O6 -64°; C3-C5-O6-C7 111°; C5-O6-C7-C8 -176°, 4.1
5: C2-C3-C5-O6 57°; C3-C5-O6-C7 -106°; C5-O6-C7-C8 176°, 7.1